A distorted molecule: computed positions (pm) and forces (nN, ±0.014); atoms in the order of the SMILES, hydrogens last

# CC/N=C/C=C\Cl

Energy above the relaxed shape: 175 zJ

atom,x (pm),y (pm),z (pm),Fx (nN),Fy (nN),Fz (nN)
C1,74.2,106.0,227.7,1.244,-7.094,-3.418
C2,-47.6,78.9,142.2,1.296,8.821,-1.541
N3,-35.6,-29.1,62.3,1.162,-5.668,-6.524
C4,-26.9,-23.0,-69.9,-1.349,2.060,5.431
C5,-16.8,-140.4,-147.0,0.351,-4.931,-4.304
C6,-16.9,-143.8,-286.3,0.208,0.733,6.878
Cl7,-26.2,-10.4,-382.6,-0.239,2.639,-1.967
H8,68.4,181.9,289.8,-0.983,6.541,4.000
H9,164.6,110.6,168.1,0.009,0.556,-0.515
H10,93.0,22.3,292.6,-0.062,-1.169,0.463
H11,-60.4,176.1,80.4,0.174,-1.515,0.694
H12,-136.3,79.7,197.1,-2.189,-0.973,2.035
H13,-38.4,72.4,-124.6,0.329,-0.328,0.574
H14,-10.3,-245.9,-103.0,-0.110,3.151,-0.332
H15,-3.4,-232.5,-336.9,0.160,-2.824,-1.475